Calculated electron affinities of radicals (gas phase, 298.15 K, from a machine-learned potential, ±3 kJ/mol):

radical,anion,electron affinity (kJ/mol)
[CH2]C(=O)c1ccc(B(O)O)c(C(=O)O)c1,[CH2-]C(=O)c1ccc(B(O)O)c(C(=O)O)c1,225
CC(=O)c1ccc(B([O])O)c(C(=O)O)c1,CC(=O)c1ccc(B([O-])O)c(C(=O)O)c1,341
[CH2]C(=O)c1ccc(C#N)c(C(=O)Oc2ccncc2)c1C(C)=O,[CH2-]C(=O)c1ccc(C#N)c(C(=O)Oc2ccncc2)c1C(C)=O,306
[CH2]C(=O)c1c(C(C)=O)ccc(C#N)c1C(=O)Oc1ccncc1,[CH2-]C(=O)c1c(C(C)=O)ccc(C#N)c1C(=O)Oc1ccncc1,310
[CH2]C(=O)c1ccc(C(C)(Br)CO)c(NO)n1,[CH2-]C(=O)c1ccc(C(C)(Br)CO)c(NO)n1,234
CC(=O)c1ccc(C(C)(Br)CO)c([N]O)n1,CC(=O)c1ccc(C(C)(Br)CO)c([N-]O)n1,264